# Deprotonation enthalpies (computed, isolated molecules, 298.15 K, machine-learned potential, ±0.02 eV)

## N#CC1CC(C#N)C(=O)O1

ion formed,atom,deprotonation enthalpy (eV)
N#C[C-]1CC(C#N)OC1=O,C,14.081
N#C[C-]1CC(C#N)C(=O)O1,C,15.087

## CC(=O)NCN(C)C(=O)CC(C)(C)C

ion formed,atom,deprotonation enthalpy (eV)
CC(=O)[N-]CN(C)C(=O)CC(C)(C)C,N,15.137
CC(=O)NCN(C)C(=O)[CH-]C(C)(C)C,C,15.739
[CH2-]C(=O)NCN(C)C(=O)CC(C)(C)C,C,16.027

## CN(C)C1C=CC=CC1=O

ion formed,atom,deprotonation enthalpy (eV)
CN(C)[c-]1ccccc1=O,C,14.115

## OCCC1=CCCC1

ion formed,atom,deprotonation enthalpy (eV)
[O-]CCC1=CCCC1,O,16.219

## CNCc1nnno1

ion formed,atom,deprotonation enthalpy (eV)
C[N-]Cc1nnno1,N,16.178